Computed forces (eV/Å, ±0.009) and positions (Å), a distorted molecule. Atoms in the order of the SMILES, hydrogens last

O[C@@H](COC(F)(F)F)[C@@H](O)c1cccs1:

Energy above the relaxed shape: 1.894 eV

24
forces, positions
O 0.850 0.089 -0.274 2.819 -0.462 0.316
C 1.066 0.601 3.091 1.607 -0.278 -0.397
C -4.819 2.718 -2.775 0.842 -1.497 -0.030
O 0.833 -1.593 -0.943 0.384 -1.398 1.324
C -3.041 1.002 3.737 -0.292 -2.510 1.608
F -0.345 0.400 -1.244 -0.606 -2.395 2.950
F 2.484 -0.596 0.826 -1.535 -2.536 0.930
F 0.228 -0.019 -1.865 0.310 -3.676 1.604
C 2.516 1.434 -0.825 0.970 1.004 0.135
O 0.048 -2.532 -0.472 1.997 2.053 -0.160
C -4.937 0.218 -0.581 -0.272 1.319 -0.476
C 2.439 0.836 -2.524 -1.567 1.119 0.148
C -1.863 0.364 -0.609 -2.583 1.358 -0.803
C 5.651 -1.592 6.311 -2.246 1.703 -2.099
S -0.987 -0.542 1.057 -0.464 1.795 -2.178
H -0.344 -0.082 -0.139 3.348 0.346 0.300
H 0.197 -0.344 -1.485 1.746 -0.113 -1.427
H 2.244 -0.490 1.381 -0.170 -1.415 -0.705
H 1.187 -1.693 0.011 1.314 -2.380 -0.287
H -0.063 -0.487 1.304 0.844 1.005 1.180
H -0.727 1.255 0.510 1.673 2.884 0.113
H 0.199 -0.048 0.097 -1.745 0.831 1.169
H 0.609 -0.260 0.105 -3.657 1.358 -0.561
H -3.426 1.365 -4.692 -2.805 1.907 -2.850